**Calculated conformers (isolated molecules, atoms numbered as in the SMILES, hydrogens last, ±0.1 kcal/mol)**

CC#CC[C@@H](N=O)C(N)=O

conformer: shape | relative energy (kcal/mol)
1: C3-C4-C5-N6 65°; C4-C5-N6-O7 -104°; C4-C5-C8-N9 -102°; C5-C8-N9-H17 -3° | 0.00
2: C3-C4-C5-N6 66°; C4-C5-N6-O7 -157°; C4-C5-C8-N9 173°; C5-C8-N9-H17 172° | 0.78
3: C3-C4-C5-N6 162°; C4-C5-N6-O7 5°; C4-C5-C8-N9 177°; C5-C8-N9-H17 170° | 1.50
4: C3-C4-C5-N6 166°; C4-C5-N6-O7 -159°; C4-C5-C8-N9 164°; C5-C8-N9-H17 13° | 1.53
5: C3-C4-C5-N6 -177°; C4-C5-N6-O7 -104°; C4-C5-C8-N9 -79°; C5-C8-N9-H17 -175° | 1.68

CC#CC[C@@H](N=O)[N+](=O)[O-]

1: C3-C4-C5-N6 -179°; C4-C5-N6-O7 -65°; C4-C5-N8-O9 131° | 0.00
2: C3-C4-C5-N6 -180°; C4-C5-N6-O7 -67°; C4-C5-N8-O9 134° | 0.01
3: C3-C4-C5-N6 72°; C4-C5-N6-O7 -100°; C4-C5-N8-O9 147° | 0.66
4: C3-C4-C5-N6 77°; C4-C5-N6-O7 -5°; C4-C5-N8-O9 125° | 1.42
5: C3-C4-C5-N6 -64°; C4-C5-N6-O7 -27°; C4-C5-N8-O9 -95° | 1.91